**Calculated geometry (isolated molecules, Å, at the energy minimum)**

16
C5H7FO2S
O 2.5717 -0.3045 -0.8422
C 0.8588 -0.6435 0.7699
H 1.0205 -2.9205 -0.9737
H 0.5211 -1.5820 1.2095
C 1.5668 -0.9117 -0.5594
H -1.7281 3.5646 0.5962
O -1.3493 -0.1953 -0.0562
C 0.9447 -1.9440 -1.4542
H 1.4569 -1.9644 -2.4105
H -2.1289 2.0065 -0.2171
S -0.2131 1.8537 1.1711
C -1.8219 2.4876 0.7079
H -0.1164 -1.7326 -1.5826
H 1.5546 -0.1401 1.4361
F -2.7623 2.2252 1.6748
C -0.3752 0.2010 0.5304

Structure: CC(=O)CC(=O)SCF